Calculated electron affinities of radicals (gas phase, 298.15 K, from a machine-learned potential, ±0.5 kcal/mol):

radical: anion; electron affinity (kcal/mol)
[O]CC1CCCC(Cc2ccccc2)C1: [O-]CC1CCCC(Cc2ccccc2)C1; 45.2
O=S(=O)([CH]c1ccccc1)NCCl: O=S(=O)([CH-]c1ccccc1)NCCl; 56.1
O=C([CH]B(O)O)CCO: O=C([CH-]B(O)O)CCO; 67.4
[O]B(O)CC(=O)CCO: O=C(CCO)CB([O-])O; 90.9
CC#CC=CC([O])=O: CC#CC=CC(=O)[O-]; 82.1